**Computed conformers (isolated molecules, atoms numbered as in the SMILES, hydrogens last, ±0.1 kcal/mol)**

C(#C[C@@H]1C[C@@H]2SCOC[C@@H]2C[C@@H]2CNCN[C@@H]21)c1cc[nH]n1

| conformer | shape | ΔE (kcal/mol) |
| --- | --- | --- |
| 1 | C4 on C5 axial; C11 on C10 equatorial; C11 on C12 axial; C3 on C17 equatorial | 0.00 |
| 2 | differs in other angles | 3.69 |
| 3 | C4 on C5 equatorial; C11 on C10 axial; C11 on C12 axial; C3 on C17 equatorial | 5.49 |

C(#C[C@@H]1C[C@@H]2SCOC[C@@H]2C[C@@H]2CNCN[C@H]21)c1cc[nH]n1

| conformer | shape | ΔE (kcal/mol) |
| --- | --- | --- |
| 1 | differs in other angles | 0.00 |
| 2 | C4 on C5 axial; C11 on C10 equatorial; C11 on C12 equatorial; C3 on C17 equatorial | 0.09 |
| 3 | differs in other angles | 0.25 |
| 4 | differs in other angles | 2.81 |
| 5 | differs in other angles | 5.04 |